Enthalpies of homolysis (computed, gas phase, 298.15 K, from a machine-learned potential, ±0.6 kcal/mol)

**OCc1ccc2ccc(C(F)(F)F)cc2n1**

bond	radicals formed	enthalpy of homolysis (kcal/mol)
C-O	[OH] + [CH2]c1ccc2ccc(C(F)(F)F)cc2n1	84.6
C-C	[CH2]O + FC(F)(F)c1ccc2cc[c]nc2c1	97.7
C-C	OCc1ccc2cc[c]cc2n1 + F[C](F)F	110.1
C-F	OCc1ccc2ccc([C](F)F)cc2n1 + [F]	117.9
O-H	[O]Cc1ccc2ccc(C(F)(F)F)cc2n1 + [H]	107.0
C-H	O[CH]c1ccc2ccc(C(F)(F)F)cc2n1 + [H]	78.5
C-H	OCc1[c]cc2ccc(C(F)(F)F)cc2n1 + [H]	113.6
C-H	OCc1c[c]c2ccc(C(F)(F)F)cc2n1 + [H]	113.0
C-H	OCc1ccc2[c]cc(C(F)(F)F)cc2n1 + [H]	113.6
C-H	OCc1ccc2c[c]c(C(F)(F)F)cc2n1 + [H]	114.7
C-H	OCc1ccc2ccc(C(F)(F)F)[c]c2n1 + [H]	116.5

**OCc1ccc2ccc(C3CC3)cc2n1**

bond	radicals formed	enthalpy of homolysis (kcal/mol)
C-O	[OH] + [CH2]c1ccc2ccc(C3CC3)cc2n1	85.0
C-C	[CH2]O + [c]1ccc2ccc(C3CC3)cc2n1	97.4
C-C	OCc1ccc2cc[c]cc2n1 + [CH]1CC1	113.2
O-H	[O]Cc1ccc2ccc(C3CC3)cc2n1 + [H]	108.0
C-H	O[CH]c1ccc2ccc(C3CC3)cc2n1 + [H]	79.1
C-H	OCc1[c]cc2ccc(C3CC3)cc2n1 + [H]	113.3
C-H	OCc1c[c]c2ccc(C3CC3)cc2n1 + [H]	112.4
C-H	OCc1ccc2[c]cc(C3CC3)cc2n1 + [H]	112.7
C-H	OCc1ccc2c[c]c(C3CC3)cc2n1 + [H]	112.2
C-H	OCc1ccc2ccc([C]3CC3)cc2n1 + [H]	96.9
C-H	OCc1ccc2ccc(C3[CH]C3)cc2n1 + [H]	108.3
C-H	OCc1ccc2ccc(C3CC3)[c]c2n1 + [H]	114.5

**OCc1ccc2ccc(F)nc2c1**

bond	radicals formed	enthalpy of homolysis (kcal/mol)
C-O	[OH] + [CH2]c1ccc2ccc(F)nc2c1	80.9
C-C	[CH2]O + Fc1ccc2cc[c]cc2n1	99.8
C-F	OCc1ccc2cc[c]nc2c1 + [F]	126.0
O-H	[O]Cc1ccc2ccc(F)nc2c1 + [H]	105.5
C-H	O[CH]c1ccc2ccc(F)nc2c1 + [H]	82.2
C-H	OCc1[c]cc2ccc(F)nc2c1 + [H]	114.0
C-H	OCc1c[c]c2ccc(F)nc2c1 + [H]	112.9
C-H	OCc1ccc2[c]cc(F)nc2c1 + [H]	113.3
C-H	OCc1ccc2c[c]c(F)nc2c1 + [H]	115.1
C-H	OCc1[c]c2nc(F)ccc2cc1 + [H]	115.2

**OCc1ccc2ccc(S)nc2c1**

bond	radicals formed	enthalpy of homolysis (kcal/mol)
C-O	[OH] + [CH2]c1ccc2ccc(S)nc2c1	80.9
C-C	[CH2]O + Sc1ccc2cc[c]cc2n1	99.7
C-S	OCc1ccc2cc[c]nc2c1 + [SH]	84.7
O-H	[O]Cc1ccc2ccc(S)nc2c1 + [H]	105.4
C-H	O[CH]c1ccc2ccc(S)nc2c1 + [H]	82.3
C-H	OCc1[c]cc2ccc(S)nc2c1 + [H]	114.0
C-H	OCc1c[c]c2ccc(S)nc2c1 + [H]	112.8
C-H	OCc1ccc2[c]cc(S)nc2c1 + [H]	112.7
C-H	OCc1ccc2c[c]c(S)nc2c1 + [H]	113.7
S-H	OCc1ccc2ccc([S])nc2c1 + [H]	86.9
C-H	OCc1[c]c2nc(S)ccc2cc1 + [H]	115.0

**Oc1ccc2ccc(-c3ccccc3)nc2c1**

bond	radicals formed	enthalpy of homolysis (kcal/mol)
C-O	[OH] + [c]1ccc2ccc(-c3ccccc3)nc2c1	112.3
C-C	Oc1ccc2cc[c]nc2c1 + [c]1ccccc1	113.3
O-H	[O]c1ccc2ccc(-c3ccccc3)nc2c1 + [H]	87.7
C-H	Oc1[c]cc2ccc(-c3ccccc3)nc2c1 + [H]	114.4
C-H	Oc1c[c]c2ccc(-c3ccccc3)nc2c1 + [H]	113.0
C-H	Oc1ccc2[c]cc(-c3ccccc3)nc2c1 + [H]	112.3
C-H	Oc1ccc2c[c]c(-c3ccccc3)nc2c1 + [H]	111.9
C-H	Oc1ccc2ccc(-c3[c]cccc3)nc2c1 + [H]	111.2
C-H	Oc1ccc2ccc(-c3c[c]ccc3)nc2c1 + [H]	112.5
C-H	Oc1ccc2ccc(-c3cc[c]cc3)nc2c1 + [H]	112.8
C-H	Oc1[c]c2nc(-c3ccccc3)ccc2cc1 + [H]	115.8

**Oc1ccc2ccc(Br)cc2n1**

bond	radicals formed	enthalpy of homolysis (kcal/mol)
C-O	[OH] + Brc1ccc2cc[c]nc2c1	115.4
C-Br	Oc1ccc2cc[c]cc2n1 + [Br]	82.0
O-H	[O]c1ccc2ccc(Br)cc2n1 + [H]	98.4
C-H	Oc1[c]cc2ccc(Br)cc2n1 + [H]	115.0
C-H	Oc1c[c]c2ccc(Br)cc2n1 + [H]	113.2
C-H	Oc1ccc2[c]cc(Br)cc2n1 + [H]	113.0
C-H	Oc1ccc2c[c]c(Br)cc2n1 + [H]	114.7
C-H	Oc1ccc2ccc(Br)[c]c2n1 + [H]	116.1

**Oc1ccc2ccc(Br)nc2c1**

bond	radicals formed	enthalpy of homolysis (kcal/mol)
C-O	[OH] + Brc1ccc2cc[c]cc2n1	112.6
C-Br	Oc1ccc2cc[c]nc2c1 + [Br]	77.2
O-H	[O]c1ccc2ccc(Br)nc2c1 + [H]	88.8
C-H	Oc1[c]cc2ccc(Br)nc2c1 + [H]	114.6
C-H	Oc1c[c]c2ccc(Br)nc2c1 + [H]	113.3
C-H	Oc1ccc2[c]cc(Br)nc2c1 + [H]	112.7
C-H	Oc1ccc2c[c]c(Br)nc2c1 + [H]	114.8
C-H	Oc1[c]c2nc(Br)ccc2cc1 + [H]	116.2

**Oc1ccc2ccc(C(F)(F)F)nc2c1**

bond	radicals formed	enthalpy of homolysis (kcal/mol)
C-O	[OH] + FC(F)(F)c1ccc2cc[c]cc2n1	112.6
C-C	Oc1ccc2cc[c]nc2c1 + F[C](F)F	102.9
C-F	Oc1ccc2ccc([C](F)F)nc2c1 + [F]	117.8
O-H	[O]c1ccc2ccc(C(F)(F)F)nc2c1 + [H]	88.9
C-H	Oc1[c]cc2ccc(C(F)(F)F)nc2c1 + [H]	114.6
C-H	Oc1c[c]c2ccc(C(F)(F)F)nc2c1 + [H]	113.4
C-H	Oc1ccc2[c]cc(C(F)(F)F)nc2c1 + [H]	113.0
C-H	Oc1ccc2c[c]c(C(F)(F)F)nc2c1 + [H]	114.8
C-H	Oc1[c]c2nc(C(F)(F)F)ccc2cc1 + [H]	116.3